Computed geometry (isolated molecules, Å, at the energy minimum)

32
C13H18S
C 1.629 -0.842 -0.651
H -3.517 1.391 1.904
C 1.498 -4.031 -3.205
C -0.895 0.914 1.769
H 1.766 -3.478 -4.103
H -0.298 1.810 -1.475
H 1.957 -5.016 -3.244
C 1.340 -1.688 -1.725
H -2.183 -0.276 3.211
H -0.820 0.322 -3.378
H 0.920 1.470 2.742
H 1.069 2.319 0.413
C 1.348 1.289 0.642
C 0.450 -1.264 -2.710
C -1.553 2.305 1.599
C -2.709 1.815 2.498
C 0.159 0.831 -1.541
H -0.960 3.072 2.101
H -1.239 0.250 0.973
H 2.423 1.284 0.833
C -0.134 -0.005 -2.610
S 2.158 -3.246 -1.732
H -3.128 2.517 3.216
C 0.609 0.837 1.906
H 0.418 -4.145 -3.140
H -1.793 2.642 0.593
H 0.210 -1.895 -3.551
C -1.767 0.713 3.029
H -1.234 1.047 3.920
H 2.324 -1.173 0.112
H 0.905 -0.186 2.153
C 1.048 0.417 -0.547
SMILES: CSc1cccc(CCC2CCC2)c1

42
C16H21N3OSi
Si 1.159 -0.445 2.157
H -2.874 1.600 -0.881
C 1.470 0.802 -0.387
C -2.300 1.525 -1.794
H -0.023 -4.262 0.400
H 0.669 3.832 -1.678
C 0.304 2.132 1.235
C 0.205 3.172 0.314
C 1.374 1.838 -1.310
C -1.676 0.355 -2.165
H -0.879 -1.722 1.532
C 0.745 3.028 -0.959
H 0.296 -2.796 2.290
H 1.953 -0.123 -0.678
O 0.703 -2.329 0.308
N -1.440 2.603 -3.761
C -1.359 -3.065 -0.785
H 1.004 0.963 4.190
H 3.107 -1.716 2.999
H 0.654 -3.704 -1.148
H -1.762 -3.936 -1.303
H -2.614 3.574 -2.412
H 3.325 -1.258 1.310
H -0.580 0.311 3.771
C 2.958 -0.912 2.276
H -0.425 -0.493 -3.703
H 1.784 1.719 -2.304
H 0.620 -0.716 4.553
C 0.485 0.079 3.818
H 3.565 -0.060 2.584
H -0.287 4.095 0.594
C -1.754 -0.853 -1.335
C 0.191 -1.961 1.583
C -2.151 2.624 -2.640
H -2.021 -2.838 0.060
H -0.112 2.269 2.225
C 0.039 -3.418 -0.297
C -0.944 0.391 -3.361
C 0.942 0.929 0.907
N -0.827 1.468 -4.124
N -1.275 -1.964 -1.720
H -2.249 -0.736 -0.363
SMILES: C[Si](C)(COCC/N=C/c1ccnnc1)c1ccccc1

14
C4H6O3S
O 0.786 2.178 -0.046
C 1.221 -0.009 -1.606
H -1.817 1.870 1.153
H 0.963 -2.464 -0.680
C 0.495 -1.771 0.016
C -1.514 1.087 0.461
H 0.960 -1.887 0.992
O 0.574 0.640 1.908
O 1.706 0.275 -2.613
S 0.248 0.997 0.561
H -0.558 -2.035 0.098
C 0.668 -0.352 -0.455
H -1.798 1.339 -0.556
H -1.934 0.134 0.768
SMILES: CC(=C=O)S(C)(=O)=O

23
C9H10N4
H 0.709 0.091 2.546
H 0.931 -2.964 -0.761
N 1.010 -0.191 -2.247
C 2.024 0.415 -2.851
C 0.763 -0.980 0.072
C -1.330 0.427 -0.137
N 2.734 0.087 -0.882
C -0.129 0.425 1.948
H -1.424 0.103 -1.164
C -2.137 1.732 1.723
N 1.506 -0.370 -1.033
H -0.570 -2.128 -1.178
N 3.084 0.593 -2.042
H 1.529 -1.159 0.824
C -1.069 1.294 2.494
H -0.346 -2.769 0.454
H 1.997 0.723 -3.880
H -2.866 2.411 2.143
H -3.092 1.643 -0.198
C -2.264 1.299 0.406
H -0.961 1.631 3.515
C -0.256 -0.017 0.635
C 0.157 -2.296 -0.387
SMILES: C[C@H](c1ccccc1)n1ncnn1

21
C8H8N2O3
H 3.040 3.824 1.692
C 1.729 2.358 0.914
N -0.358 -1.293 0.366
C 2.000 3.745 1.398
H 1.776 4.454 0.604
H -1.772 -4.633 -1.061
O 2.515 1.459 0.830
H -0.272 -3.953 -0.365
C -0.984 -1.265 -0.818
H -1.792 -3.666 0.443
N -0.633 1.075 -1.094
H -1.634 -0.085 -2.491
H 0.640 -0.143 1.764
C -1.123 -0.086 -1.540
C -0.020 1.027 0.068
O -2.125 -2.550 -2.419
C 0.127 -0.145 0.814
C -1.539 -2.549 -1.357
H 1.348 3.973 2.239
O 0.410 2.241 0.551
C -1.334 -3.789 -0.538
SMILES: CC(=O)Oc1cnc(C(C)=O)cn1

22
C6H12N2OS
H 1.234 1.002 -2.182
N 1.040 0.092 -1.786
H 1.797 2.790 -0.001
S -2.825 -2.253 0.705
O 0.363 -1.288 1.456
H 0.194 3.617 -0.257
H 0.881 1.618 2.023
C 0.266 -1.027 0.268
H -0.922 1.385 -0.467
C 0.060 1.408 -0.012
H -0.579 -1.397 -1.523
H -0.736 -3.422 0.610
C 0.178 2.054 1.330
C -1.296 -2.828 -0.104
C 0.918 0.211 -0.334
H 1.876 0.327 0.183
H 1.808 -0.517 -2.038
H -2.192 -1.732 1.763
N -0.454 -1.778 -0.598
C 0.723 2.753 0.114
H -0.722 2.445 1.778
H -1.612 -3.458 -0.931
SMILES: N[C@H](C(=O)NCS)C1CC1